Bond dissociation enthalpies (computed, isolated molecules, 298.15 K, machine-learned potential, ±2 kJ/mol):

CC(=O)Oc1nc(C#N)c[nH]1:

{"bond": "C-C", "radicals_formed": "CC(=O)Oc1n[c]c[nH]1 + [C]#N", "bond_dissociation_enthalpy_kj_per_mol": 579.6}
{"bond": "C-H", "radicals_formed": "CC(=O)Oc1nc(C#N)[c][nH]1 + [H] (hydrogen atom)", "bond_dissociation_enthalpy_kj_per_mol": 510.1}
{"bond": "C-O", "radicals_formed": "CC([O])=O + N#Cc1c[nH][c]n1", "bond_dissociation_enthalpy_kj_per_mol": 447.8}
{"bond": "C-H", "radicals_formed": "[CH2]C(=O)Oc1nc(C#N)c[nH]1 + [H] (hydrogen atom)", "bond_dissociation_enthalpy_kj_per_mol": 410.8}
{"bond": "C-C", "radicals_formed": "[CH3] (methyl radical) + N#Cc1c[nH]c(O[C]=O)n1", "bond_dissociation_enthalpy_kj_per_mol": 409.5}
{"bond": "N-H", "radicals_formed": "CC(=O)OC1=NC(C#N)=C[N]1 + [H] (hydrogen atom)", "bond_dissociation_enthalpy_kj_per_mol": 403.3}
{"bond": "C-O", "radicals_formed": "C[C]=O (acetyl radical) + N#Cc1c[nH]c([O])n1", "bond_dissociation_enthalpy_kj_per_mol": 288.6}

CC(=O)Oc1nc(C(=O)O)c[nH]1:

{"bond": "C-H", "radicals_formed": "CC(=O)Oc1nc(C(=O)O)[c][nH]1 + [H] (hydrogen atom)", "bond_dissociation_enthalpy_kj_per_mol": 513.2}
{"bond": "C-C", "radicals_formed": "CC(=O)Oc1n[c]c[nH]1 + O=[C]O", "bond_dissociation_enthalpy_kj_per_mol": 474.6}
{"bond": "O-H", "radicals_formed": "CC(=O)Oc1nc(C([O])=O)c[nH]1 + [H] (hydrogen atom)", "bond_dissociation_enthalpy_kj_per_mol": 465.0}
{"bond": "C-O", "radicals_formed": "CC(=O)Oc1nc([C]=O)c[nH]1 + [OH] (hydroxyl radical)", "bond_dissociation_enthalpy_kj_per_mol": 463.0}
{"bond": "C-O", "radicals_formed": "CC([O])=O + O=C(O)c1c[nH][c]n1", "bond_dissociation_enthalpy_kj_per_mol": 447.7}
{"bond": "C-H", "radicals_formed": "[CH2]C(=O)Oc1nc(C(=O)O)c[nH]1 + [H] (hydrogen atom)", "bond_dissociation_enthalpy_kj_per_mol": 410.9}
{"bond": "C-C", "radicals_formed": "[CH3] (methyl radical) + O=[C]Oc1nc(C(=O)O)c[nH]1", "bond_dissociation_enthalpy_kj_per_mol": 409.3}
{"bond": "N-H", "radicals_formed": "CC(=O)OC1=NC(C(=O)O)=C[N]1 + [H] (hydrogen atom)", "bond_dissociation_enthalpy_kj_per_mol": 405.3}
{"bond": "C-O", "radicals_formed": "C[C]=O (acetyl radical) + [O]c1nc(C(=O)O)c[nH]1", "bond_dissociation_enthalpy_kj_per_mol": 280.7}

CC(=O)Oc1nc(C(C)(C)C)c[nH]1:

{"bond": "C-H", "radicals_formed": "CC(=O)Oc1nc(C(C)(C)C)[c][nH]1 + [H] (hydrogen atom)", "bond_dissociation_enthalpy_kj_per_mol": 503.3}
{"bond": "C-C", "radicals_formed": "CC(=O)Oc1n[c]c[nH]1 + C[C](C)C (tert-butyl radical)", "bond_dissociation_enthalpy_kj_per_mol": 450.0}
{"bond": "C-O", "radicals_formed": "CC([O])=O + CC(C)(C)c1c[nH][c]n1", "bond_dissociation_enthalpy_kj_per_mol": 443.2}
{"bond": "C-H", "radicals_formed": "[CH2]C(C)(C)c1c[nH]c(OC(C)=O)n1 + [H] (hydrogen atom)", "bond_dissociation_enthalpy_kj_per_mol": 429.6}
{"bond": "C-H", "radicals_formed": "[CH2]C(=O)Oc1nc(C(C)(C)C)c[nH]1 + [H] (hydrogen atom)", "bond_dissociation_enthalpy_kj_per_mol": 410.0}
{"bond": "C-C", "radicals_formed": "[CH3] (methyl radical) + CC(C)(C)c1c[nH]c(O[C]=O)n1", "bond_dissociation_enthalpy_kj_per_mol": 402.0}
{"bond": "N-H", "radicals_formed": "CC(=O)OC1=NC(C(C)(C)C)=C[N]1 + [H] (hydrogen atom)", "bond_dissociation_enthalpy_kj_per_mol": 385.3}
{"bond": "C-C", "radicals_formed": "C[C](C)c1c[nH]c(OC(C)=O)n1 + [CH3] (methyl radical)", "bond_dissociation_enthalpy_kj_per_mol": 322.8}
{"bond": "C-O", "radicals_formed": "C[C]=O (acetyl radical) + CC(C)(C)c1c[nH]c([O])n1", "bond_dissociation_enthalpy_kj_per_mol": 267.2}